Geometry, computed (gas phase, Å, at the energy minimum)

21
C7H10FNO2
H -0.3878 -2.2587 0.7918
H 0.1930 0.3861 -0.3369
F 1.9573 -0.6834 1.4345
H 2.5485 -0.4213 -1.8414
H 3.7141 0.7502 0.7437
C 1.6807 -0.9631 0.0878
H -3.5564 0.1504 -0.6632
C -1.9850 -1.0294 0.1985
H 4.2791 1.0772 -0.9910
C -2.4793 0.1949 -0.5313
N 0.3562 -0.6095 -0.2507
H -2.7087 -1.6806 0.6621
C 3.6046 0.5730 -0.3153
H -2.0003 0.2702 -1.5084
H -2.7319 2.6005 1.5518
C -0.6878 -1.3480 0.2901
H 1.7906 -2.0451 -0.0053
O -1.0467 1.9963 0.1635
C 2.6630 -0.2418 -0.7803
C -2.1145 1.4353 0.2362
O -3.0886 1.8469 1.0639

Structure: C=C[C@@H](F)N/C=C\CC(=O)O

18
C6H9F2N
C 1.1759 0.3951 -2.0077
C 0.9920 -0.5834 -0.8907
H -1.8154 -1.6588 2.4454
H -2.7191 0.5496 2.8200
C -0.6140 -1.1595 0.8178
H -0.2064 -2.1572 0.7240
F -1.1327 1.4698 1.9911
N -0.1420 -0.2505 -0.1171
C 2.2567 1.1543 -2.1572
H -0.1975 0.7194 0.1549
H 0.3445 0.4578 -2.6976
H 3.0841 1.0882 -1.4675
C -1.5148 -0.8766 1.7665
C -2.1220 0.4753 1.9150
H 2.3275 1.8552 -2.9755
H -2.7403 0.7398 1.0553
F 2.1524 -0.6186 -0.1070
H 0.8713 -1.5998 -1.2696

Structure: C=C[C@@H](F)N/C=C\CF

15
C5H7ClFN
F -1.2104 -0.8162 -0.2765
C -1.2224 2.2320 -0.2491
N 0.3828 0.6330 0.6122
H -0.3524 -3.0002 0.0492
C -0.2856 1.8570 0.6231
H 0.6070 0.2581 1.5191
H 1.4243 -3.5248 0.0123
C 1.0608 -1.4797 -0.2746
H 2.1033 -1.2130 -0.3908
C 0.1029 -0.3345 -0.3753
Cl -1.8549 3.8391 -0.2217
H -1.6482 1.5960 -1.0068
C 0.6890 -2.7374 -0.0570
H 0.0453 2.5434 1.3897
H 0.1585 0.1472 -1.3538

Structure: C=C[C@@H](F)N/C=C/Cl

15
C5H7ClFN
C -1.2167 -2.0907 1.5195
Cl 0.4851 0.7823 -3.4414
H -0.3060 -2.6691 1.5523
N -0.0483 0.4953 -0.4476
C -1.1987 -0.7998 1.2033
C 0.0454 -0.0451 0.8548
C 0.9110 1.3974 -0.8728
H 1.9463 2.3917 -2.4368
H 1.4060 1.9571 -0.0913
F 1.1545 -0.8903 0.9791
H -2.1470 -2.5874 1.7503
H 0.2257 0.7703 1.5578
H -0.3769 -0.1451 -1.1550
C 1.2281 1.6481 -2.1433
H -2.1086 -0.2148 1.1709

Structure: C=C[C@@H](F)N/C=C\Cl

17
C5H9FN2
H 3.3842 0.4598 0.3746
H 4.1083 -1.2358 0.1860
C 0.7542 -0.3359 0.3913
F 1.0920 1.0224 0.5873
C -1.3664 -0.0087 -0.7737
H 0.1778 -0.6112 1.2764
H -3.4489 2.0759 0.4146
H -1.2867 1.2446 0.9195
H -1.9770 -0.4026 -1.5774
H 0.4504 -0.4527 -1.6098
C -1.8958 0.8123 0.1386
N -0.0543 -0.5307 -0.7403
H -3.7910 0.8017 -0.5759
C 3.2368 -0.6053 0.2796
C 2.0166 -1.1330 0.2823
H 1.8687 -2.2015 0.1926
N -3.2690 1.1007 0.2341

Structure: C=C[C@@H](F)N/C=C/N

26
C11H12FNO
H 1.5688 -3.2083 -3.6652
C -2.5942 1.8284 3.3601
F 2.3581 -0.0815 -1.3259
H 0.5179 -1.1051 -3.0701
H -1.4481 -1.1001 -1.7160
H -3.0708 -0.1632 2.6777
C -0.3374 -0.5524 -0.0354
H -0.0126 1.8645 0.4824
H 3.9097 -1.6305 -2.4571
C -0.7220 1.8478 1.2967
C -2.4619 0.7185 2.5401
O -1.4683 -0.3947 0.7327
C 2.8920 -1.9706 -2.5922
H 1.9317 -1.9112 -0.6606
C 2.5803 -2.8480 -3.5425
H -1.8932 3.8128 3.8074
H 0.6056 -0.3583 0.4576
C -1.7908 2.9502 3.1653
C -0.4617 -0.9879 -1.2883
H -3.3242 1.8166 4.1572
C -1.5230 0.7322 1.5117
C -0.8611 2.9522 2.1353
C 1.9097 -1.3942 -1.6218
H 3.3381 -3.2326 -4.2084
H -0.2379 3.8196 1.9698
N 0.5950 -1.4041 -2.1105

Structure: C=C[C@@H](F)N/C=C/Oc1ccccc1